Proton affinities of NCNC(=O)c1cccc(C(=O)O)c1, calculated (gas phase, 298.15 K, ±0.6 kcal/mol)

ion formed	atom	proton affinity (kcal/mol)
NCNC(=[OH+])c1cccc(C(=O)O)c1	O	221.7
[NH3+]CNC(=O)c1cccc(C(=O)O)c1	N	221.7
NCNC(=O)c1cccc(C(O)=[OH+])c1	O	197.3